# Calculated conformers (gas phase, atoms numbered as in the SMILES, hydrogens last, from a machine-learned potential, ±0.4 kJ/mol)

## OC[C@H]1C=C[C@H](S)C=C1

conformer: shape, energy above the lowest (kJ/mol)
1: H10-O1-C2-C3 -48°; O1-C2-C3-C4 -61°; C5-C6-S7-H17 -63°, 0.0
2: H10-O1-C2-C3 174°; O1-C2-C3-C4 171°; C5-C6-S7-H17 -64°, 1.9
3: H10-O1-C2-C3 -76°; O1-C2-C3-C4 62°; C5-C6-S7-H17 -62°, 2.5
4: H10-O1-C2-C3 -49°; O1-C2-C3-C4 -61°; C5-C6-S7-H17 166°, 6.4
5: H10-O1-C2-C3 178°; O1-C2-C3-C4 -63°; C5-C6-S7-H17 -63°, 7.4

## Nc1ccc(CC(=O)C[C@@H]2CO2)cc1

1: H15-N1-C2-C3 157°; C4-C5-C6-C7 112°; C5-C6-C7-O8 116°; C6-C7-C9-C10 115°; C7-C9-C10-C11 -97°, 0.0
2: H15-N1-C2-C3 -27°; C4-C5-C6-C7 108°; C5-C6-C7-O8 116°; C6-C7-C9-C10 118°; C7-C9-C10-C11 -95°, 0.2
3: H15-N1-C2-C3 -156°; C4-C5-C6-C7 105°; C5-C6-C7-O8 116°; C6-C7-C9-C10 -72°; C7-C9-C10-C11 147°, 1.4
4: H15-N1-C2-C3 27°; C4-C5-C6-C7 110°; C5-C6-C7-O8 103°; C6-C7-C9-C10 162°; C7-C9-C10-C11 -95°, 3.1
5: H15-N1-C2-C3 26°; C4-C5-C6-C7 64°; C5-C6-C7-O8 -116°; C6-C7-C9-C10 95°; C7-C9-C10-C11 35°, 3.3

## C=C[C@@H]1CNC[C@@H]1/C=C(/NC)C(F)(F)F

1: C1-C2-C3-C4 -133°; C6-C7-C8-C9 112°; C8-C9-N10-C11 10°; C8-C9-C12-F13 -49°, 0.0
2: C1-C2-C3-C4 -122°; C6-C7-C8-C9 131°; C8-C9-N10-C11 -11°; C8-C9-C12-F13 50°, 0.8
3: C1-C2-C3-C4 18°; C6-C7-C8-C9 138°; C8-C9-N10-C11 13°; C8-C9-C12-F13 -179°, 1.5
4: C1-C2-C3-C4 -6°; C6-C7-C8-C9 132°; C8-C9-N10-C11 -10°; C8-C9-C12-F13 49°, 3.4
5: C1-C2-C3-C4 -12°; C6-C7-C8-C9 132°; C8-C9-N10-C11 10°; C8-C9-C12-F13 67°, 3.8

## C=C[C@@H]1CNC[C@@H]1/C=C(\NC)C(F)(F)F

1: C1-C2-C3-C4 -123°; C6-C7-C8-C9 -24°; C8-C9-N10-C11 -155°; C8-C9-C12-F13 117°; hydrogen bond N10-H···N5 1.90 Å, 0.0
2: C1-C2-C3-C4 -123°; C6-C7-C8-C9 162°; C8-C9-N10-C11 146°; C8-C9-C12-F13 128°, 4.6
3: C1-C2-C3-C4 -8°; C6-C7-C8-C9 -25°; C8-C9-N10-C11 -153°; C8-C9-C12-F13 115°; hydrogen bond N10-H···N5 1.91 Å, 5.0
4: C1-C2-C3-C4 -117°; C6-C7-C8-C9 128°; C8-C9-N10-C11 73°; C8-C9-C12-F13 128°, 6.3
5: C1-C2-C3-C4 -133°; C6-C7-C8-C9 130°; C8-C9-N10-C11 73°; C8-C9-C12-F13 127°, 8.7

## C=C[C@@H]1CNC[C@H]1/C=C(/NC)C(F)(F)F

1: C1-C2-C3-C4 -122°; C6-C7-C8-C9 -123°; C8-C9-N10-C11 -11°; C8-C9-C12-F13 172°, 0.0
2: C1-C2-C3-C4 -9°; C6-C7-C8-C9 -122°; C8-C9-N10-C11 -10°; C8-C9-C12-F13 51°, 2.7
3: C1-C2-C3-C4 -121°; C6-C7-C8-C9 -71°; C8-C9-N10-C11 9°; C8-C9-C12-F13 91°, 3.0
4: C1-C2-C3-C4 -10°; C6-C7-C8-C9 -118°; C8-C9-N10-C11 12°; C8-C9-C12-F13 65°, 3.1
5: C1-C2-C3-C4 116°; C6-C7-C8-C9 -97°; C8-C9-N10-C11 12°; C8-C9-C12-F13 178°, 4.3

## O=C(O)[C@@H]1CN(C(F)(F)F)CCO1

1: O1-C2-O3-H14 179°; O1-C2-C4-C5 -54°; C5-N6-C7-F8 -64°; C2 on C4 equatorial; C7 on N6 equatorial; hydrogen bond O3-H···O13 1.91 Å, 0.0
2: O1-C2-O3-H14 0°; O1-C2-C4-C5 127°; C5-N6-C7-F8 63°; C2 on C4 axial; C7 on N6 equatorial, 3.2
3: O1-C2-O3-H14 0°; O1-C2-C4-C5 -44°; C5-N6-C7-F8 64°; C2 on C4 axial; C7 on N6 equatorial, 6.1
4: O1-C2-O3-H14 1°; O1-C2-C4-C5 -18°; C5-N6-C7-F8 56°; C2 on C4 equatorial; C7 on N6 equatorial, 6.6
5: O1-C2-O3-H14 0°; O1-C2-C4-C5 114°; C5-N6-C7-F8 56°; C2 on C4 equatorial; C7 on N6 equatorial, 7.6